## Vibrations, computed (isolated molecules, harmonic)

### CS[C@@H]1CC[C@@H](C(=O)OCN)[C@](SC)(C(=O)O)C1, C11H19NO4S2

Frequencies (harmonic, cm-1): 17, 42, 54, 65, 77, 87, 112, 124, 134, 146, 154, 172, 186, 193, 209, 224, 259, 270, 304, 316, 323, 340, 393, 434, 439, 461, 466, 505, 526, 551, 587, 665, 698, 740, 744, 753, 775, 791, 822, 839, 858, 894, 926, 933, 949, 972, 975, 979, 985, 998, 1012, 1047, 1089, 1104, 1122, 1147, 1170, 1179, 1207, 1232, 1260, 1282, 1290, 1300, 1325, 1332, 1334, 1350, 1358, 1363, 1376, 1390, 1398, 1401, 1430, 1472, 1477, 1488, 1492, 1495, 1497, 1506, 1506, 1671, 1767, 1815, 3018, 3040, 3046, 3046, 3054, 3057, 3062, 3090, 3100, 3110, 3113, 3125, 3134, 3142, 3162, 3176, 3544, 3639, 3777
Zero-point energy: 799 kJ/mol
Entropy at 298.15 K (vibrations below 60 cm^-1 counted as 60): 614.3 J/(mol K)
Rotational constants (GHz): 0.559, 0.226, 0.202

### CSN1CCC(Cc2ccccc2)CC1, C13H19NS

Frequencies (harmonic, cm-1): 31, 40, 49, 83, 96, 167, 170, 196, 221, 251, 277, 331, 349, 361, 405, 411, 435, 476, 494, 576, 597, 629, 697, 711, 715, 760, 818, 824, 834, 859, 907, 926, 950, 954, 966, 975, 987, 1003, 1004, 1011, 1019, 1050, 1067, 1084, 1107, 1129, 1142, 1172, 1176, 1194, 1198, 1218, 1236, 1277, 1297, 1300, 1321, 1332, 1339, 1344, 1357, 1369, 1374, 1395, 1405, 1411, 1468, 1477, 1485, 1489, 1490, 1495, 1500, 1509, 1533, 1632, 1654, 2942, 2944, 2992, 3022, 3024, 3028, 3040, 3069, 3076, 3084, 3098, 3100, 3132, 3133, 3165, 3170, 3184, 3194, 3206
Zero-point energy: 779 kJ/mol
Entropy at 298.15 K (vibrations below 60 cm^-1 counted as 60): 506.8 J/(mol K)
Rotational constants (GHz): 1.407, 0.212, 0.206

### COC(=O)CC(=O)SCS(C)(=O)=O, C6H10O5S2

Frequencies (harmonic, cm-1): 22, 48, 54, 68, 83, 144, 147, 168, 181, 195, 232, 247, 295, 300, 343, 379, 401, 450, 511, 516, 560, 588, 678, 685, 760, 765, 792, 863, 917, 959, 973, 990, 1030, 1088, 1145, 1186, 1187, 1210, 1224, 1242, 1259, 1361, 1365, 1379, 1403, 1454, 1456, 1471, 1481, 1498, 1508, 1754, 1796, 3061, 3071, 3074, 3078, 3133, 3154, 3157, 3167, 3180, 3190
Zero-point energy: 443 kJ/mol
Entropy at 298.15 K (vibrations below 60 cm^-1 counted as 60): 516.8 J/(mol K)
Rotational constants (GHz): 1.269, 0.322, 0.297

### CC(=O)c1ccncc1S, C7H7NOS

Frequencies (harmonic, cm-1): 32, 116, 202, 207, 238, 284, 363, 378, 405, 427, 485, 520, 613, 616, 707, 757, 784, 833, 904, 944, 975, 984, 1047, 1072, 1093, 1143, 1201, 1253, 1307, 1308, 1397, 1428, 1479, 1491, 1510, 1568, 1623, 1721, 2663, 3052, 3125, 3159, 3170, 3191, 3224
Zero-point energy: 329 kJ/mol
Entropy at 298.15 K (vibrations below 60 cm^-1 counted as 60): 394.1 J/(mol K)
Rotational constants (GHz): 1.449, 1.198, 0.659

### CC(C)(CB(O)O)N1C[C@@H](O)C[C@H]2CCN[C@@H]21, C11H23BN2O3

Frequencies (harmonic, cm-1): 20, 60, 81, 85, 106, 137, 161, 179, 193, 213, 240, 250, 257, 279, 304, 320, 343, 368, 394, 413, 428, 448, 472, 477, 499, 533, 555, 600, 608, 615, 648, 777, 799, 814, 854, 867, 890, 908, 918, 930, 935, 942, 958, 970, 1002, 1020, 1032, 1036, 1068, 1077, 1103, 1117, 1121, 1134, 1137, 1155, 1165, 1176, 1181, 1207, 1219, 1248, 1250, 1253, 1286, 1289, 1304, 1310, 1320, 1330, 1357, 1366, 1390, 1401, 1402, 1408, 1414, 1426, 1426, 1446, 1448, 1458, 1477, 1485, 1494, 1499, 1502, 1511, 1511, 1516, 1534, 2878, 2974, 3007, 3018, 3024, 3030, 3039, 3042, 3043, 3052, 3074, 3076, 3085, 3102, 3112, 3117, 3125, 3162, 3169, 3439, 3570, 3849, 3850
Zero-point energy: 931 kJ/mol
Entropy at 298.15 K (vibrations below 60 cm^-1 counted as 60): 547.4 J/(mol K)
Rotational constants (GHz): 0.613, 0.374, 0.294